Calculated enthalpies of isomers (gas phase, 298.15 K, ±0.3 kcal/mol):

**C14H18O2**

| isomer | relative enthalpy (kcal/mol) |
| --- | --- |
| C[C@H]1[C@H]2CC[C@H](O)[C@H]2[C@@H]1Oc1ccccc1 | 0.0 |
| C[C@H]1[C@H]2CC[C@H](O)[C@@H]2[C@@H]1Oc1ccccc1 | 21.5 |
| C[C@H]1[C@H]2CC[C@H](O)[C@H]2[C@H]1Oc1ccccc1 | 1.2 |
| C[C@H]1[C@H]2CC[C@@H](O)[C@H]2[C@@H]1Oc1ccccc1 | 1.0 |

**C16H23F2NOS**

| isomer | relative enthalpy (kcal/mol) |
| --- | --- |
| CN[C@H]1[C@H]([C@H](C)c2ccco2)CC[C@H]2SC[C@@H](C(F)F)[C@@H]12 | 3.0 |
| CN[C@H]1[C@H]([C@@H](C)c2ccco2)CC[C@H]2SC[C@@H](C(F)F)[C@H]12 | 0.8 |
| CN[C@H]1[C@H]([C@H](C)c2ccco2)CC[C@@H]2SC[C@H](C(F)F)[C@H]12 | 5.2 |
| CN[C@H]1[C@H]([C@@H](C)c2ccco2)CC[C@H]2SC[C@H](C(F)F)[C@H]12 | 0.0 |

**C13H15FOS**

| isomer | relative enthalpy (kcal/mol) |
| --- | --- |
| C[S@](=O)[C@@H]1C=CCC[C@H]1c1ccc(F)cc1 | 0.0 |
| C[S@](=O)[C@H]1C=CCC[C@H]1c1ccc(F)cc1 | 0.5 |
| C[S@](=O)[C@H]1C=CCC[C@@H]1c1ccc(F)cc1 | 0.3 |
| C[S@](=O)[C@@H]1C=CCC[C@@H]1c1ccc(F)cc1 | 2.3 |

**C11H22N2O**

| isomer | relative enthalpy (kcal/mol) |
| --- | --- |
| CCO[C@]12CCCCCC[C@H]1CNN2 | 3.5 |
| CCO[C@]12CCCCCC[C@@H]1CNN2 | 0.0 |